Enthalpies of isomers, calculated (isolated molecules, 298.15 K)

C11H10S2 (±0.6 kcal/mol)

| isomer | relative enthalpy (kcal/mol) |
| --- | --- |
| CSc1ccc2cccc(S)c2c1 | 0.0 |
| CSc1cccc2ccc(S)cc12 | 0.9 |
| CSc1ccc(-c2ccccc2)s1 | 8.9 |
| Sc1cccc(Cc2cccs2)c1 | 9.6 |
| Sc1ccc(Cc2ccccc2)s1 | 10.4 |
| S[C@@H](c1ccccc1)c1cccs1 | 11.7 |
| C=CCc1ccc(-c2cccs2)s1 | 25.9 |
| C#C/C=C\S[C@@H](C=C)c1cccs1 | 79.4 |

C18H26O4 (±0.3 kcal/mol)

| isomer | relative enthalpy (kcal/mol) |
| --- | --- |
| C=C[C@]1(O)CC[C@@](C(=O)O)(C(=O)[C@@H]2CC[C@H]3CCC[C@H]32)CC1 | 0.0 |
| C=C[C@]1(O)CC[C@@](C(=O)O)(C(=O)[C@@H]2CC[C@@H]3CCC[C@@H]32)CC1 | 0.9 |
| C=C[C@]1(O)CC[C@](C(=O)O)(C(=O)[C@@H]2CC[C@@H]3CCC[C@H]32)CC1 | 8.8 |

C2H3BN4O3S (±0.5 kcal/mol)

| isomer | relative enthalpy (kcal/mol) |
| --- | --- |
| O/N=C\OB(O)c1nnsn1 | 0.0 |
| O/N=C\OB(O)c1nnns1 | 8.9 |

C6H6F3NO (±0.2 kcal/mol)

| isomer | relative enthalpy (kcal/mol) |
| --- | --- |
| N#CC/C=C/[C@@H](O)C(F)(F)F | 0.0 |
| N#CC/C=C\[C@@H](O)C(F)(F)F | 3.2 |